Conformers (computed, isolated molecules, atoms numbered as in the SMILES, hydrogens last, from a machine-learned potential, ±0.4 kJ/mol)

Fc1nnc(/C=C\c2cccc(/N=N/c3ccncc3)c2)o1:

conformer	shape	ΔE (kJ/mol)
1	N4-C5-C6-C7 -11°; C6-C7-C8-C9 -174°; C11-C12-N13-N14 178°; N13-N14-C15-C16 -179°	0.00
2	N4-C5-C6-C7 172°; C6-C7-C8-C9 138°; C11-C12-N13-N14 -3°; N13-N14-C15-C16 -1°	0.51
3	N4-C5-C6-C7 169°; C6-C7-C8-C9 141°; C11-C12-N13-N14 -8°; N13-N14-C15-C16 -9°	0.72
4	N4-C5-C6-C7 173°; C6-C7-C8-C9 -47°; C11-C12-N13-N14 -1°; N13-N14-C15-C16 177°	1.22

C#CCc1nccc(-c2ccc(N)cc2)n1:

conformer	shape	ΔE (kJ/mol)
1	C2-C3-C4-N5 -113°; C7-C8-C9-C10 -18°; C11-C12-N13-H24 -25°	0.00
2	C2-C3-C4-N5 -119°; C7-C8-C9-C10 164°; C11-C12-N13-H24 25°	0.08
3	C2-C3-C4-N5 -88°; C7-C8-C9-C10 165°; C11-C12-N13-H24 26°	0.19
4	C2-C3-C4-N5 -93°; C7-C8-C9-C10 174°; C11-C12-N13-H24 25°	0.36

Nc1ccc([C@H](N)C(=O)NCCC(=O)O)cc1:

conformer	shape	ΔE (kJ/mol)
1	H18-N1-C2-C3 156°; C4-C5-C6-N7 -143°; C5-C6-N7-H23 78°; C5-C6-C8-O9 156°; C6-C8-N10-C11 177°	0.00
2	H18-N1-C2-C3 -25°; C4-C5-C6-N7 -126°; C5-C6-N7-H23 28°; C5-C6-C8-O9 99°; C6-C8-N10-C11 159°; hydrogen bond N7-H···O9 2.19 Å	0.94
3	H18-N1-C2-C3 27°; C4-C5-C6-N7 -153°; C5-C6-N7-H23 167°; C5-C6-C8-O9 -82°; C6-C8-N10-C11 -179°	1.06
4	H18-N1-C2-C3 27°; C4-C5-C6-N7 81°; C5-C6-N7-H23 -39°; C5-C6-C8-O9 -47°; C6-C8-N10-C11 174°	6.41
5	H18-N1-C2-C3 27°; C4-C5-C6-N7 -109°; C5-C6-N7-H23 -45°; C5-C6-C8-O9 -37°; C6-C8-N10-C11 -168°; hydrogen bond N10-H···N7 2.10 Å	9.62

CS[C@H](O)/C=C/OC(F)(F)F:

conformer	shape	ΔE (kJ/mol)
1	C1-S2-C3-O4 -66°; S2-C3-O4-H16 -46°; S2-C3-C5-C6 129°; C5-C6-O7-C8 177°; C6-O7-C8-F9 -60°	0.00
2	C1-S2-C3-O4 67°; S2-C3-O4-H16 46°; S2-C3-C5-C6 120°; C5-C6-O7-C8 3°; C6-O7-C8-F9 179°	0.65
3	C1-S2-C3-O4 59°; S2-C3-O4-H16 53°; S2-C3-C5-C6 -24°; C5-C6-O7-C8 -169°; C6-O7-C8-F9 59°	3.51
4	C1-S2-C3-O4 -60°; S2-C3-O4-H16 -55°; S2-C3-C5-C6 -121°; C5-C6-O7-C8 -176°; C6-O7-C8-F9 60°	4.31
5	C1-S2-C3-O4 -66°; S2-C3-O4-H16 -46°; S2-C3-C5-C6 128°; C5-C6-O7-C8 0°; C6-O7-C8-F9 -61°	4.86